**Computed conformers of NC(=O)CC[C@@H](Br)C(F)(F)F (isolated molecules, atoms numbered as in the SMILES, hydrogens last, from a machine-learned potential, ±0.1 kcal/mol)**

conformer	shape	relative energy (kcal/mol)
1	H12-N1-C2-O3 -4°; N1-C2-C4-C5 -171°; C2-C4-C5-C6 63°; C4-C5-C6-Br7 61°; C5-C6-C8-F9 179°	0.00
2	H12-N1-C2-O3 171°; N1-C2-C4-C5 165°; C2-C4-C5-C6 -57°; C4-C5-C6-Br7 179°; C5-C6-C8-F9 -172°	1.30
3	H12-N1-C2-O3 172°; N1-C2-C4-C5 178°; C2-C4-C5-C6 176°; C4-C5-C6-Br7 65°; C5-C6-C8-F9 -58°	1.75
4	H12-N1-C2-O3 -5°; N1-C2-C4-C5 175°; C2-C4-C5-C6 171°; C4-C5-C6-Br7 -63°; C5-C6-C8-F9 171°	2.03